Isomers, computed (isolated molecules, 298.15 K)

**C12H17N3O2 (±1.1 kJ/mol)**

isomer                                    ΔH relative to the lowest isomer listed (kJ/mol)
c1ccc(OC[C@@H]2N[C@H]3CCCN[C@@H]3O2)nc1   18
c1ccc(OC[C@@H]2N[C@@H]3CCCN[C@H]3O2)nc1   15
c1ccc(OC[C@@H]2N[C@H]3CCCN[C@H]3O2)nc1    1
c1ccc(OC[C@@H]2N[C@@H]3CCCN[C@@H]3O2)nc1  0

**C7H11NO2S (±0.9 kJ/mol)**

isomer                       ΔH relative to the lowest isomer listed (kJ/mol)
C[S@@](=O)[C@H](CC=O)CCC#N   3
C[S@@](=O)[C@@H](CC=O)CCC#N  0

**C12H19F2N3O2S (±1.3 kJ/mol)**

isomer                                     ΔH relative to the lowest isomer listed (kJ/mol)
C[C@@H]1CSCN(CCO)[C@@H]1OCc1n[nH]cc1C(F)F  4
C[C@@H]1CSCN(CCO)[C@H]1OCc1n[nH]cc1C(F)F   0

**C9H13F (±1.9 kJ/mol)**

isomer                     ΔH relative to the lowest isomer listed (kJ/mol)
FC[C@@H]1C=C(C2CCC2)C1     139
FC/C=C/C=C/C1CCC1          102
C=C(C)[C@@H]1CCC=C[C@H]1F  0

**C8H7NO2 (±0.9 kJ/mol)**

isomer                      ΔH relative to the lowest isomer listed (kJ/mol)
CC#CC(=O)/C=C\[C@@H](O)C#N  1
CC#CC(=O)/C=C/[C@@H](O)C#N  0

**C2H4BN3O2 (±1.5 kJ/mol)**

isomer                 ΔH relative to the lowest isomer listed (kJ/mol)
[N-]=[N+]=N/C=C/B(O)O  265
OB(O)c1ncn[nH]1        56
OB(O)n1cncn1           0

**C6H4ClN (±1.5 kJ/mol)**

isomer             ΔH relative to the lowest isomer listed (kJ/mol)
C#Cn1ccc(Cl)c1     60
C#Cc1ccc(Cl)[nH]1  0

**C6H5F3O2S (±2 kJ/mol)**

isomer                       ΔH relative to the lowest isomer listed (kJ/mol)
C#CCOC(=S)COC(F)(F)F         174
C#CCC(=O)SCOC(F)(F)F         109
C[S@@](=O)c1ccc(C(F)(F)F)o1  90
CSc1ccc(OC(F)(F)F)o1         18
Cc1cc(OC(F)(F)F)c(S)o1       0